Vibrations of NC(=O)CC(=O)C(=O)Cc1ccc(Cl)cc1, C11H10ClNO3, calculated (isolated molecules, harmonic)

Frequencies (harmonic, cm-1): 10, 17, 27, 46, 59, 84, 132, 145, 178, 210, 244, 267, 326, 338, 360, 405, 408, 415, 482, 504, 555, 566, 583, 634, 644, 676, 700, 730, 800, 824, 842, 869, 879, 927, 952, 966, 983, 1032, 1038, 1101, 1119, 1120, 1183, 1190, 1198, 1231, 1259, 1290, 1312, 1338, 1381, 1414, 1439, 1443, 1453, 1534, 1625, 1633, 1651, 1753, 1770, 1782, 3048, 3067, 3093, 3132, 3178, 3180, 3212, 3213, 3610, 3751
Zero-point energy: 120.9 kcal/mol
Entropy at 298.15 K (vibrations below 60 cm^-1 counted as 60): 536.8 J/(mol K)
Rotational constants (GHz): 1.150, 0.194, 0.176